Calculated positions (Å), displacements from the relaxed shape (Å), forces (kJ/mol/Å, ±0.9) and work on the way back, half of force times distance (kJ/mol), distorted molecules. Atoms in the order of the SMILES, hydrogens last

# N#Cc1ccc(CCC[C@@H]2CO2)cc1

N1: at (-4.346, 3.094, 2.156); moved by (-0.026, 0.022, -0.029); force (-267.5, 148.9, 186.4); work (-2.4)
C2: at (-3.490, 2.613, 1.601); moved by (-0.032, 0.008, 0.036); force (303.5, -178.6, -237.7); work (9.8)
C3: at (-2.421, 2.016, 0.811); moved by (-0.029, -0.013, 0.013); force (8.2, 48.4, 33.2); work (0.2)
C4: at (-1.151, 1.882, 1.396); moved by (-0.018, 0.025, 0.022); force (94.9, -140.4, -242.2); work (5.3)
C5: at (-0.077, 1.299, 0.628); moved by (0.025, -0.005, 0.001); force (-279.8, 75.3, -96.5); work (3.7)
C6: at (-0.293, 0.914, -0.740); moved by (0.014, -0.005, -0.041); force (-85.2, 88.0, 256.0); work (6.1)
C7: at (0.800, 0.289, -1.494); moved by (0.003, -0.003, 0.013); force (-118.1, -46.4, -206.5); work (1.4)
C8: at (0.631, -1.221, -1.645); moved by (-0.012, 0.008, -0.020); force (103.7, -65.6, 102.4); work (1.9)
C9: at (0.775, -1.977, -0.274); moved by (-0.001, -0.006, 0.024); force (73.1, -47.2, -154.6); work (1.8)
C10: at (2.184, -1.920, 0.293); moved by (0.026, -0.027, 0.013); force (-147.0, 102.2, 48.4); work (3.0)
C11: at (2.410, -1.955, 1.743); moved by (0.013, -0.009, 0.023); force (-55.8, 69.0, -113.6); work (2.0)
O12: at (2.494, -0.680, 0.994); moved by (0.001, 0.025, -0.018); force (0.0, -130.6, 47.6); work (2.1)
C13: at (-1.581, 1.100, -1.257); moved by (-0.008, 0.002, 0.005); force (-34.8, 32.0, 8.6); work (-0.2)
C14: at (-2.642, 1.668, -0.535); moved by (-0.031, 0.019, -0.007); force (282.6, -69.5, 146.3); work (5.6)
H15: at (-0.974, 2.154, 2.394); moved by (-0.005, -0.002, -0.005); force (7.8, 36.5, 107.0); work (0.3)
H16: at (0.875, 1.174, 1.050); moved by (0.003, 0.019, -0.022); force (102.2, -15.8, 53.1); work (0.6)
H17: at (0.781, 0.706, -2.520); moved by (-0.011, -0.015, -0.010); force (23.3, -6.0, 41.9); work (0.3)
H18: at (1.723, 0.489, -1.052); moved by (-0.036, -0.042, 0.001); force (144.7, 44.4, 64.4); work (3.5)
H19: at (-0.326, -1.457, -2.076); moved by (0.005, -0.003, -0.011); force (-40.7, -7.1, -19.9); work (0.0)
H20: at (1.416, -1.588, -2.329); moved by (0.020, 0.018, -0.007); force (-31.6, 4.6, 16.4); work (0.3)
H21: at (0.498, -3.033, -0.439); moved by (-0.037, -0.007, 0.012); force (15.3, 28.1, 7.4); work (0.3)
H22: at (0.076, -1.573, 0.414); moved by (0.011, 0.007, -0.019); force (-54.8, 39.1, 80.3); work (0.9)
H23: at (2.955, -2.216, -0.374); moved by (-0.007, 0.013, -0.004); force (65.3, -34.7, -36.4); work (0.4)
H24: at (3.358, -2.339, 2.056); moved by (0.022, -0.012, -0.043); force (24.1, 1.5, 48.8); work (0.8)
H25: at (1.526, -2.047, 2.384); moved by (-0.021, -0.025, -0.003); force (55.2, 7.7, -12.7); work (0.7)
H26: at (-1.788, 0.822, -2.275); moved by (-0.044, 0.011, 0.017); force (6.2, -10.9, -31.6); work (0.5)
H27: at (-3.574, 1.781, -0.945); moved by (0.014, -0.009, 0.025); force (-194.8, 26.9, -96.6); work (2.7)

Sum of the work: 51.5 kJ/mol. Energy above the relaxed shape: 51.0 kJ/mol

# C#CCN(C)C(=O)Cc1ccc(Cl)cc1

C1: at (1.794, 2.660, -1.885); moved by (0.076, 0.003, -0.062); force (-18.6, -69.8, -34.3); work (-0.3)
C2: at (1.456, 1.638, -2.387); moved by (0.045, 0.038, -0.074); force (-91.2, -237.0, -75.8); work (3.8)
C3: at (0.986, 0.275, -2.868); moved by (-0.052, -0.014, -0.009); force (499.9, 259.5, -255.7); work (13.7)
N4: at (0.657, -0.567, -1.872); moved by (0.104, 0.042, -0.049); force (-808.6, -95.7, -83.9); work (42.0)
C5: at (1.508, -0.995, -0.924); moved by (-0.027, 0.018, -0.089); force (91.8, -243.5, 528.6); work (27.0)
C6: at (-0.842, -0.683, -1.813); moved by (-0.042, -0.018, -0.182); force (356.0, -100.6, 505.9); work (52.6)
O7: at (-1.606, -0.039, -2.449); moved by (-0.022, 0.087, -0.053); force (-37.6, -0.9, -105.0); work (-3.2)
C8: at (-1.242, -1.471, -0.395); moved by (0.061, -0.061, 0.014); force (-785.7, 1018.1, -470.5); work (58.3)
C9: at (-1.064, -0.609, 0.805); moved by (0.000, 0.017, -0.056); force (-4.2, 145.2, -221.8); work (-7.4)
C10: at (-0.755, -1.228, 1.929); moved by (-0.036, 0.047, -0.115); force (205.7, -503.5, 419.9); work (39.7)
C11: at (-0.402, -0.620, 3.153); moved by (0.107, -0.056, -0.067); force (-81.5, -264.0, 109.7); work (0.6)
C12: at (-0.702, 0.649, 3.148); moved by (-0.060, -0.168, -0.056); force (-0.8, 803.0, 74.0); work (69.5)
Cl13: at (-0.398, 1.690, 4.641); moved by (-0.020, -0.026, -0.019); force (-20.7, -101.5, -46.4); work (-2.0)
C14: at (-1.043, 1.569, 2.069); moved by (-0.062, 0.080, 0.032); force (208.8, -1723.5, -288.7); work (80.0)
C15: at (-1.126, 0.792, 0.780); moved by (0.067, 0.029, -0.092); force (-137.2, 253.9, 246.3); work (12.2)
H16: at (1.987, 3.548, -1.458); moved by (0.004, -0.048, -0.052); force (66.0, 230.9, 105.6); work (8.2)
H17: at (1.904, -0.211, -3.331); moved by (0.000, -0.045, 0.008); force (-76.0, 86.8, -20.0); work (2.0)
H18: at (0.275, 0.474, -3.652); moved by (0.028, 0.068, -0.059); force (-57.2, -54.9, 12.2); work (3.0)
H19: at (1.876, -0.249, -0.194); moved by (0.074, -0.063, -0.020); force (-32.4, 19.6, -40.9); work (1.4)
H20: at (1.106, -1.858, -0.188); moved by (-0.055, -0.024, 0.046); force (35.8, 196.1, -183.7); work (7.6)
H21: at (2.366, -1.478, -1.276); moved by (-0.066, -0.129, 0.078); force (145.0, -53.5, -117.1); work (5.9)
H22: at (-2.399, -1.546, -0.654); moved by (-0.029, 0.001, -0.081); force (214.3, -44.4, 88.4); work (6.7)
H23: at (-0.814, -2.257, -0.291); moved by (0.034, 0.140, 0.038); force (457.5, -931.6, 96.7); work (55.6)
H24: at (-0.643, -2.395, 2.087); moved by (-0.030, -0.042, 0.035); force (-42.6, 214.6, -123.4); work (6.0)
H25: at (-0.212, -1.109, 4.182); moved by (0.031, -0.040, 0.046); force (-7.1, 44.1, -217.5); work (6.0)
H26: at (-1.160, 2.445, 2.061); moved by (-0.080, -0.119, 0.016); force (-151.6, 1190.2, 57.6); work (64.3)
H27: at (-1.537, 1.321, -0.102); moved by (-0.081, 0.035, -0.063); force (72.3, -37.5, 39.9); work (4.8)

Sum of the work: 558.1 kJ/mol. Energy above the relaxed shape: 533.3 kJ/mol

# CO[C@@](O)(Br)C[N+](=O)[O-]

C1: at (-2.212, 0.677, -0.777); moved by (0.001, -0.024, 0.014); force (-336.4, 321.1, 15.8); work (3.9)
O2: at (-1.234, -0.197, -0.592); moved by (-0.058, 0.077, 0.059); force (-261.9, -455.0, -318.8); work (19.3)
C3: at (-0.271, 0.133, 0.060); moved by (-0.173, 0.014, -0.004); force (934.6, 124.4, 325.5); work (80.6)
O4: at (0.264, 1.334, -0.270); moved by (-0.103, 0.008, 0.082); force (102.0, 100.5, -84.0); work (8.3)
Br5: at (-0.561, 0.394, 2.026); moved by (0.033, 0.144, -0.014); force (-51.5, -67.7, 89.5); work (6.4)
C6: at (0.908, -1.055, -0.117); moved by (0.010, -0.027, -0.080); force (-434.3, -204.1, 430.2); work (16.6)
N7: at (2.062, -1.027, 0.801); moved by (-0.058, -0.219, 0.014); force (-695.4, 2590.4, -1400.1); work (273.3)
O8: at (2.512, -1.725, 1.357); moved by (-0.066, 0.039, -0.017); force (1054.1, -2170.7, 1488.4); work (89.8)
O9: at (2.747, 0.304, 0.874); moved by (0.136, -0.016, 0.090); force (-309.7, -250.8, -138.8); work (25.3)
H10: at (-2.956, 0.200, -1.377); moved by (0.036, -0.011, -0.014); force (-73.9, -46.5, 18.2); work (1.2)
H11: at (-1.947, 1.544, -1.382); moved by (-0.102, -0.032, -0.064); force (53.0, 10.3, 31.5); work (3.9)
H12: at (-2.582, 1.026, 0.234); moved by (0.004, 0.044, 0.042); force (0.8, -29.3, -116.5); work (3.1)
H13: at (1.199, 1.405, 0.079); moved by (-0.046, -0.037, 0.034); force (-89.3, -44.8, -9.1); work (-2.7)
H14: at (0.358, -1.942, 0.482); moved by (-0.091, 0.013, 0.186); force (74.7, 125.1, -214.0); work (22.5)
H15: at (1.205, -1.292, -1.096); moved by (-0.032, -0.192, -0.026); force (33.1, -3.0, -117.9); work (-1.3)

Sum of the work: 550.1 kJ/mol. Energy above the relaxed shape: 514.7 kJ/mol